# Calculated electron affinities of radicals (gas phase, 298.15 K, ±0.5 kcal/mol)

radical: anion, electron affinity (kcal/mol)
[O]c1c[nH]c2cc(O)ccc12: [O-]c1c[nH]c2cc(O)ccc12, 35.3
COC1=C(F)[N]C=C1: COc1cc[n-]c1F, 44.1
[S]c1c[nH]c2ccccc12: [S-]c1c[nH]c2ccccc12, 44.8
OC1=C[N]c2cc(O)ccc21: Oc1ccc2c(O)c[n-]c2c1, 46.9
[O]c1ccc2c(O)c[nH]c2c1: [O-]c1ccc2c(O)c[nH]c2c1, 47.4
Cc1ccc(C=CC[O])cc1: Cc1ccc(C=CC[O-])cc1, 49.5
O=C[C]1CCN(C(F)(F)F)C(=O)C1: O=C[C-]1CCN(C(F)(F)F)C(=O)C1, 53.5
O=CC1[CH]C(=O)N(C(F)(F)F)CC1: O=CC1[CH-]C(=O)N(C(F)(F)F)CC1, 55.2
[O]CC(F)Cl: [O-]CC(F)Cl, 57.8
SC1=C[N]c2ccccc21: Sc1c[n-]c2ccccc12, 58.2
O=C[CH]C1CNC(OC(F)(F)F)N1: O=C[CH-]C1CNC(OC(F)(F)F)N1, 60.1
[CH2]S(=O)(=O)C1COC1=O: [CH2-]S(=O)(=O)C1COC1=O, 64.2
[CH2]S(=O)(=O)C1CC([N+](=O)[O-])OC1=O: [CH2-]S(=O)(=O)C1CC([N+](=O)[O-])OC1=O, 70.6
C#Cc1nc(C([NH])=O)cs1: C#Cc1nc(C([NH-])=O)cs1, 72.8
CS(=O)(=O)[C]1COC1=O: CS(=O)(=O)[C-]1COC1=O, 76.0
CS(=O)(=O)[C]1CC([N+](=O)[O-])OC1=O: CS(=O)(=O)[C-]1CC([N+](=O)[O-])OC1=O, 82.5
[C]#Cc1nc(C(N)=O)cs1: [C-]#Cc1nc(C(N)=O)cs1, 89.0